Conformers (computed, gas phase, atoms numbered as in the SMILES, hydrogens last, machine-learned potential, ±0.4 kJ/mol):

CO/C=N/C(C)=O

conformer	shape	energy above the lowest (kJ/mol)
1	C1-O2-C3-N4 0°; C3-N4-C5-C6 -178°	0.0
2	C1-O2-C3-N4 179°; C3-N4-C5-C6 149°	19.4
3	C1-O2-C3-N4 -179°; C3-N4-C5-C6 178°	21.4

CO/C=N\C(C)=O

conformer	shape	energy above the lowest (kJ/mol)
1	C1-O2-C3-N4 1°; C3-N4-C5-C6 -121°	0.0
2	C1-O2-C3-N4 -176°; C3-N4-C5-C6 -91°	2.7

COCC(=O)/N=C/C(=O)OC

conformer	shape	energy above the lowest (kJ/mol)
1	C1-O2-C3-C4 -77°; O2-C3-C4-O5 8°; C3-C4-N6-C7 129°; N6-C7-C8-O9 -179°; C7-C8-O10-C11 -179°	0.0
2	C1-O2-C3-C4 179°; O2-C3-C4-O5 149°; C3-C4-N6-C7 105°; N6-C7-C8-O9 -180°; C7-C8-O10-C11 -180°	1.7
3	C1-O2-C3-C4 76°; O2-C3-C4-O5 -7°; C3-C4-N6-C7 -129°; N6-C7-C8-O9 -3°; C7-C8-O10-C11 -179°	2.0
4	C1-O2-C3-C4 -179°; O2-C3-C4-O5 1°; C3-C4-N6-C7 178°; N6-C7-C8-O9 -178°; C7-C8-O10-C11 180°	10.1